Bonds broken and formed, calculated (gas phase, 298.15 K, bond dissociation enthalpies in kJ/mol, machine-learned potential, ±3 kJ/mol):

CC(=O)Nc1cc2ccc(C(C)C)cc2o1 + F -> CC(=O)Nc1cc2ccc(F)cc2o1 + CCC: ΔH 53.4 kJ/mol
  broken: C-C in CC(=O)Nc1cc2ccc(C(C)C)cc2o1 422.3, F-H in F 570.3
  formed: C-F in CC(=O)Nc1cc2ccc(F)cc2o1 527.4, C-H in CCC 411.8